## Calculated effects of one substituent (gas phase, 298.15 K, from a machine-learned potential, ±3 kJ/mol)

### Addition of methanol to the carbonyl group with CO

substituent: molecule | product | reaction enthalpy (kJ/mol)
isopropyl: CC(C)C(O)C(=O)CC#N | COC(O)(CC#N)C(O)C(C)C | -45.8
H: N#CCC(=O)CO | COC(O)(CO)CC#N | -51.1
4-nitrophenyl: N#CCC(=O)C(O)c1ccc([N+](=O)[O-])cc1 | COC(O)(CC#N)C(O)c1ccc([N+](=O)[O-])cc1 | -47.3
carboxy: N#CCC(=O)C(O)C(=O)O | COC(O)(CC#N)C(O)C(=O)O | -54.2
methoxymethyl: COCC(O)C(=O)CC#N | COCC(O)C(O)(CC#N)OC | -61.7

### Bond dissociation enthalpy

substituent: molecule | product | bond dissociation enthalpy (kJ/mol)
nitro: Nc1cocc1[N+](=O)[O-] | Nc1co[c]c1[N+](=O)[O-] + [H] | 509.2
methoxycarbonyl: COC(=O)c1cocc1N | COC(=O)c1[c]occ1N + [H] | 502.1
hydroxy: Nc1cocc1O | Nc1co[c]c1O + [H] | 507.0
fluoro: Nc1cocc1F | Nc1co[c]c1F + [H] | 507.9
phenyl: Nc1cocc1-c1ccccc1 | Nc1co[c]c1-c1ccccc1 + [H] | 499.8

### Proton affinity

substituent: molecule | product | proton affinity (kJ/mol)
phenyl: CC(=O)Oc1coc(-c2ccccc2)n1 | CC(=O)Oc1coc(-c2ccccc2)[nH+]1 | 917.4
isopropyl: CC(=O)Oc1coc(C(C)C)n1 | CC(=O)Oc1coc(C(C)C)[nH+]1 | 915.7
hydroxymethyl: CC(=O)Oc1coc(CO)n1 | CC(=O)Oc1coc(CO)[nH+]1 | 905.5
methylthio: CSc1nc(OC(C)=O)co1 | CSc1[nH+]c(OC(C)=O)co1 | 907.6
vinyl: C=Cc1nc(OC(C)=O)co1 | C=Cc1[nH+]c(OC(C)=O)co1 | 904.7